# Geometry of CC(=O)OC(=O)/C=C\[C@@H](O)[SiH3], C6H10O4Si (computed, isolated molecules, Å, at the energy minimum)

Rotational constants (GHz): 2.217, 0.433, 0.417

21
C6H10O4Si
O -2.1892 0.3224 -0.2816
H -3.6682 -0.8628 2.2434
H 1.4846 1.7496 0.9919
C 0.6277 1.1599 0.7023
H -1.4918 -0.3203 -0.4753
C 0.9341 0.0497 -0.2075
H 2.4862 -1.0631 -3.6827
H -1.3607 -1.5908 2.1131
C 2.7053 -0.7293 -1.6211
H 1.2106 -1.7827 -2.6834
H -2.6561 1.6554 1.1451
C 1.8366 -0.9063 -2.8276
C -0.5767 1.4678 1.2137
H -2.0043 0.1218 3.6886
Si -2.2595 -0.4469 2.3487
O 0.2141 -0.8707 -0.5246
H 1.1885 -0.0496 -2.9860
O 3.7952 -1.1790 -1.4735
O 2.2231 0.1351 -0.6184
H -0.5798 2.2778 1.9359
C -1.9198 0.8620 0.9991